## Reaction enthalpies from bond strengths (calculated, gas phase, 298.15 K, bond dissociation enthalpies in kJ/mol, ±2 kJ/mol)

CC(C)c1csc(C(=O)O)n1 + BrBr (bromine) -> O=C(O)c1nc(Br)cs1 + CC(C)Br
Broken: C-C in CC(C)c1csc(C(=O)O)n1 445, Br-Br in BrBr (bromine) 192
Formed: C-Br in O=C(O)c1nc(Br)cs1 344, C-Br in CC(C)Br 298
ΔH = 637 - 642 = -5 kJ/mol

CC(C)c1csc(C(C)C)n1 + OO (hydrogen peroxide) -> CO (methanol) + CC(C)c1csc(C(C)O)n1
Broken: C-C in CC(C)c1csc(C(C)C)n1 315, O-O in OO (hydrogen peroxide) 210
Formed: C-O in CO (methanol) 384, C-O in CC(C)c1csc(C(C)O)n1 343
ΔH = 525 - 727 = -202 kJ/mol

CC(C)c1csc(C(N)=O)n1 + F (hydrogen fluoride) -> NF + CC(C)c1csc(C=O)n1
Broken: N-C in CC(C)c1csc(C(N)=O)n1 433, F-H in F (hydrogen fluoride) 570
Formed: N-F in NF 292, C-H in CC(C)c1csc(C=O)n1 387
ΔH = 1003 - 679 = 324 kJ/mol

CC(C)c1csc(C=O)n1 + [H][H] (hydrogen) -> C (methane) + CCc1csc(C=O)n1
Broken: C-C in CC(C)c1csc(C=O)n1 327, H-H in [H][H] (hydrogen) 435
Formed: C-H in C (methane) 438, C-H in CCc1csc(C=O)n1 371
ΔH = 762 - 809 = -47 kJ/mol

CC(C)c1csc(Cc2ccccc2)n1 + C (methane) -> CC (ethane) + CCc1csc(Cc2ccccc2)n1
Broken: C-C in CC(C)c1csc(Cc2ccccc2)n1 324, C-H in C (methane) 438
Formed: C-C in CC (ethane) 377, C-H in CCc1csc(Cc2ccccc2)n1 367
ΔH = 762 - 744 = 18 kJ/mol

CC(C)c1csc(F)n1 + N (ammonia) -> CC(C)N + Fc1nccs1
Broken: C-C in CC(C)c1csc(F)n1 443, N-H in N (ammonia) 449
Formed: C-N in CC(C)N 360, C-H in Fc1nccs1 481
ΔH = 892 - 841 = 51 kJ/mol

CC(C)c1csc(O)n1 + C (methane) -> COc1nc(C(C)C)cs1 + [H][H] (hydrogen)
Broken: O-H in CC(C)c1csc(O)n1 329, C-H in C (methane) 438
Formed: O-C in COc1nc(C(C)C)cs1 237, H-H in [H][H] (hydrogen) 435
ΔH = 767 - 672 = 95 kJ/mol